Geometry (computed, isolated molecules, Å, at the energy minimum):

CO[C@]1(F)CC[C@H]2C[C@H]2C1, C8H13FO:

23
CO[C@]1(F)CC[C@H]2C[C@H]2C1 C8H13FO
H 1.2476 -1.7500 0.9913
C 0.1162 1.4888 -0.1607
H 3.4274 0.5005 -0.7697
C 1.2395 0.8568 -0.9482
C -0.5871 -0.7845 0.5907
C 2.4822 0.3633 -0.2672
H 0.4519 0.6096 1.7991
H 0.3578 -2.3978 -0.3824
C -2.7929 -0.3073 -0.1460
H -2.7433 0.7824 -0.1708
H -3.4582 -0.6484 -0.9326
H 0.4103 2.4823 0.1822
H -3.1778 -0.6337 0.8190
H 1.3884 1.2825 -1.9310
F -1.0575 -1.4819 1.7084
H -1.2117 1.0586 1.4985
H 2.5292 0.4331 0.8114
O -1.5304 -0.8967 -0.4178
C -0.3207 0.6422 1.0303
C 0.6689 -1.4775 0.1085
C 1.4978 -0.6250 -0.8367
H 1.7999 -1.1181 -1.7485
H -0.7373 1.6208 -0.8277

Rotational constants (GHz): 2.304, 1.100, 0.975

CO[C@]1(F)CC[C@@H]2C[C@@H]2C1, C8H13FO:

23
CO[C@]1(F)CC[C@@H]2C[C@@H]2C1 C8H13FO
C 0.6231 -1.4369 0.5880
H -1.3135 -1.3008 1.6555
C 0.8744 0.0597 0.6502
H -0.5515 -2.9513 1.7326
H -2.3355 -1.4300 -1.1793
H 1.0996 3.9090 0.1080
H 2.0307 2.6130 -0.6664
C -0.4752 -1.9995 -0.2785
C 1.3019 2.8432 0.1095
H -1.7635 1.0335 -1.3453
H -0.2664 -2.9592 -0.7313
H -0.9125 -1.0842 -2.1478
C -1.3059 -1.0712 -1.1313
H -1.8256 0.4679 0.3170
H 0.5795 0.4544 1.6248
C 0.1250 0.8511 -0.4105
O 0.0593 2.2078 -0.1531
H 1.6990 2.5583 1.0843
C -1.2895 0.3662 -0.6274
C -0.6230 -2.0071 1.2146
H 1.5102 -2.0467 0.6774
H 1.9385 0.2543 0.5251
F 0.8209 0.6685 -1.6162

Rotational constants (GHz): 2.557, 1.029, 0.914

CC(C)(CC=O)c1ccccc1, C11H14O:

26
CC(C)(CC=O)c1ccccc1 C11H14O
H -4.3119 0.7303 -0.1184
O 2.4014 1.4365 -2.3511
H -0.9306 -1.5505 -1.3865
C 0.9845 -0.3718 0.2523
C 1.7944 0.8982 -0.0950
H 0.9314 -2.4347 -0.4224
C -2.4457 1.2025 0.8398
C 1.4396 -1.5026 -0.6681
H 0.5080 1.6692 -1.7292
H -2.8672 1.9763 1.4662
C -1.3376 -0.7767 -0.7531
C -3.2577 0.5037 -0.0484
H 1.5135 1.7032 0.5894
H -3.3152 -1.0388 -1.5366
H 1.2602 -1.2787 -1.7195
C -1.0918 0.9092 0.9258
C 1.3108 -0.7685 1.6957
C -0.5100 -0.0850 0.1304
H 0.7506 -1.6601 1.9774
C -2.6977 -0.4867 -0.8420
H 2.5110 -1.6590 -0.5445
H 2.8605 0.7012 0.0193
H 1.0588 0.0252 2.3975
C 1.5472 1.3756 -1.4982
H 2.3754 -0.9839 1.7943
H -0.4819 1.4659 1.6249

Rotational constants (GHz): 1.422, 0.655, 0.599

OCCc1c(F)ccc2ccncc12, C11H10FNO:

24
OCCc1c(F)ccc2ccncc12 C11H10FNO
C 0.6817 -0.0025 -0.2474
O -2.7078 -1.2954 1.2106
C -1.5752 -1.0191 -0.9417
H -1.1156 3.3193 0.6313
C 0.7732 2.3016 0.5740
H 4.4602 -0.4399 0.2021
F -2.6228 1.4788 -0.2618
H -1.0433 -1.5924 -1.7015
C 2.8236 0.9164 0.4144
H 1.3479 3.1308 0.9623
H -3.4432 -0.8210 0.8171
H 3.4279 1.7314 0.7888
C -2.0021 -1.9612 0.1810
C -1.2925 1.3135 -0.1083
H 0.8658 -2.0630 -0.9055
H -2.5971 -2.7765 -0.2402
C 1.3972 -1.1959 -0.5337
C -0.7260 0.1143 -0.4436
C 1.4307 1.0893 0.2540
N 2.6929 -1.3465 -0.3779
H -1.1270 -2.3965 0.6617
C 3.3962 -0.2838 0.0917
C -0.5780 2.4130 0.3944
H -2.4667 -0.6147 -1.4219

Rotational constants (GHz): 1.121, 0.577, 0.418